Bond dissociation enthalpies (calculated, isolated molecules, 298.15 K, ±2 kJ/mol)

**CC(C)(C)c1nc(CO)co1**

bond: radicals formed | bond dissociation enthalpy (kJ/mol)
C-C: [CH3] + C[C](C)c1nc(CO)co1 | 313
C-C: C[C](C)C + OCc1co[c]n1 | 461
C-C: CC(C)(C)c1n[c]co1 + [CH2]O | 449
C-O: [CH2]c1coc(C(C)(C)C)n1 + [OH] | 345
C-H: [CH2]C(C)(C)c1nc(CO)co1 + [H] | 430
C-H: CC(C)(C)c1nc([CH]O)co1 + [H] | 347
O-H: CC(C)(C)c1nc(C[O])co1 + [H] | 443
C-H: CC(C)(C)c1nc(CO)[c]o1 + [H] | 507

**CC(C)(C)c1nc(Cc2ccccc2)co1**

C-C: [CH3] + C[C](C)c1nc(Cc2ccccc2)co1 | 313
C-C: C[C](C)C + [c]1nc(Cc2ccccc2)co1 | 459
C-C: CC(C)(C)c1n[c]co1 + [CH2]c1ccccc1 | 414
C-C: [CH2]c1coc(C(C)(C)C)n1 + [c]1ccccc1 | 384
C-H: [CH2]C(C)(C)c1nc(Cc2ccccc2)co1 + [H] | 431
C-H: CC(C)(C)c1nc([CH]c2ccccc2)co1 + [H] | 345
C-H: CC(C)(C)c1nc(Cc2[c]cccc2)co1 + [H] | 472
C-H: CC(C)(C)c1nc(Cc2c[c]ccc2)co1 + [H] | 471
C-H: CC(C)(C)c1nc(Cc2cc[c]cc2)co1 + [H] | 472
C-H: CC(C)(C)c1nc(Cc2ccccc2)[c]o1 + [H] | 508

**CC(C)(C)c1nc(F)co1**

C-C: [CH3] + C[C](C)c1nc(F)co1 | 308
C-C: C[C](C)C + Fc1co[c]n1 | 465
C-F: CC(C)(C)c1n[c]co1 + [F] | 541
C-H: [CH2]C(C)(C)c1nc(F)co1 + [H] | 431
C-H: CC(C)(C)c1nc(F)[c]o1 + [H] | 515